# Calculated reaction enthalpies from bond strengths (isolated molecules, 298.15 K, bond dissociation enthalpies in kJ/mol, ±2 kJ/mol)

NCC1COCO1 + ClCl -> NCC1COC(Cl)O1 + Cl; broken C-H in NCC1COCO1 391.1, Cl-Cl in ClCl 242.0; formed C-Cl in NCC1COC(Cl)O1 355.5, H-Cl in Cl 431.1; ΔH 633.1 - 786.6 = -153.5 kJ/mol